Computed geometry and vibrations (gas phase, Å, at the energy minimum)

**C#CCCC(=O)/N=C\[C@H]1CO1, C8H9NO2**

20
C#CCCC(=O)/N=C\[C@H]1CO1 C8H9NO2
H 0.078 -1.348 0.480
H 3.496 0.675 0.459
C -2.415 -2.145 -0.312
N 1.961 0.045 -0.689
C 2.422 0.710 0.286
H -3.545 -3.984 0.378
H 0.602 2.715 -0.304
H -1.883 -0.756 -1.794
O 0.146 0.887 -1.785
C -1.667 -0.968 -0.748
O 0.233 1.329 1.253
C 1.640 1.538 1.242
C 0.599 0.048 -1.040
H 0.512 3.426 1.406
H -1.990 -0.097 -0.178
C 0.717 2.580 0.763
H 0.185 -2.024 -1.132
C -3.010 -3.126 0.058
C -0.167 -1.160 -0.564
H 2.088 1.657 2.222

Harmonic vibrations (cm^-1): 33, 52, 88, 126, 138, 162, 224, 249, 267, 335, 383, 479, 518, 576, 642, 649, 681, 741, 794, 801, 863, 887, 926, 953, 976, 1043, 1062, 1071, 1110, 1145, 1178, 1186, 1195, 1275, 1301, 1321, 1398, 1420, 1425, 1464, 1486, 1521, 1731, 1759, 2177, 3057, 3068, 3102, 3117, 3120, 3121, 3151, 3229, 3465
Zero-point energy: 97.6 kcal/mol
Entropy at 298.15 K (vibrations below 60 cm^-1 counted as 60): 438.4 J/(mol K)
Rotational constants (GHz): 2.150, 0.620, 0.580

**C#CCCC(=O)/N=C/CC, C8H11NO**

21
C#CCCC(=O)/N=C/CC C8H11NO
H -3.516 -1.517 -0.923
H 0.066 -0.680 -1.776
H -2.370 1.395 1.923
H 2.075 -1.084 1.461
H -0.545 2.766 0.946
C -1.697 0.965 1.182
C 2.630 -1.303 0.552
H 1.083 -2.502 -0.375
H 3.239 -0.430 0.324
O -0.152 2.014 -1.881
C 0.749 -0.510 -0.940
H 3.290 -2.147 0.743
C 1.687 -1.617 -0.595
C -0.180 1.571 -0.758
C -1.115 2.083 0.313
H -1.901 2.648 -0.182
H -0.892 0.466 1.723
H 2.242 -1.866 -1.504
C -2.421 -0.023 0.384
C -2.995 -0.818 -0.317
N 0.723 0.589 -0.301

Harmonic vibrations (cm^-1): 34, 52, 76, 93, 148, 173, 189, 235, 270, 290, 338, 415, 542, 577, 606, 648, 653, 660, 750, 838, 857, 904, 942, 957, 1012, 1040, 1061, 1124, 1130, 1183, 1241, 1267, 1291, 1359, 1368, 1388, 1402, 1426, 1468, 1468, 1482, 1501, 1509, 1712, 1769, 2176, 3026, 3054, 3057, 3058, 3062, 3063, 3102, 3133, 3135, 3135, 3463
Zero-point energy: 108.5 kcal/mol
Entropy at 298.15 K (vibrations below 60 cm^-1 counted as 60): 442.7 J/(mol K)
Rotational constants (GHz): 1.673, 0.898, 0.751

**C#CCCC(=O)/N=C\CC, C8H11NO**

21
C#CCCC(=O)/N=C\CC C8H11NO
N -0.685 -0.879 1.530
C -0.474 -1.636 -2.121
C 0.714 1.157 1.294
H -1.414 -1.193 -2.448
H -1.066 2.372 1.190
H 0.294 -0.071 3.085
H -0.117 2.636 2.658
C -0.055 2.447 1.586
C 1.534 0.070 -2.534
H 0.376 -2.345 -0.250
H 2.335 0.747 -2.699
C -1.066 -0.824 0.183
C 0.617 -0.695 -2.371
H 0.440 3.297 1.123
O -1.811 0.025 -0.251
H 0.726 0.967 0.221
H 1.747 1.257 1.632
H -0.309 -2.540 -2.706
C -0.578 -1.995 -0.641
H -1.299 -2.802 -0.500
C 0.089 0.004 2.018

Harmonic vibrations (cm^-1): 32, 44, 57, 84, 165, 172, 199, 236, 267, 332, 383, 461, 491, 567, 640, 644, 655, 662, 802, 812, 858, 897, 938, 974, 1020, 1026, 1058, 1108, 1156, 1178, 1220, 1255, 1296, 1344, 1363, 1389, 1412, 1429, 1469, 1476, 1496, 1507, 1518, 1721, 1758, 2176, 3044, 3048, 3055, 3066, 3095, 3106, 3109, 3117, 3124, 3139, 3463
Zero-point energy: 108.8 kcal/mol
Entropy at 298.15 K (vibrations below 60 cm^-1 counted as 60): 441.6 J/(mol K)
Rotational constants (GHz): 1.837, 0.940, 0.753